Bond lengths and angles, computed (gas phase, atoms numbered as in the SMILES, hydrogens last)

NC(=O)/C(=N/c1nnsn1)c1cn[nH]c1

bond     length (Å)
N1-C2    1.343
C2=O3    1.217
C2-C4    1.529
C4=N5    1.284
N5-C6    1.385
C6:N7    1.378
N7:N8    1.291
N8:S9    1.657
S9:N10   1.619
C4-C11   1.452
C11:C12  1.424
C12:N13  1.320
N13:N14  1.350
N14:C15  1.338
N10:C6   1.316
C15:C11  1.390

angle      value (degrees)
N1-C2-O3   124.3
N1-C2-C4   113.7
O3-C2-C4   122.1
C2-C4-N5   114.6
C2-C4-C11  118.1
N5-C4-C11  127.3
C4-N5-C6   121.2
N5-C6-N7   119.7
N5-C6-N10  122.6
N7-C6-N10  117.5
C6-N7-N8   110.9
N7-N8-S9   109.3
N8-S9-N10  96.6
S9-N10-C6  105.6

NC(=O)/C(=N\c1nnsn1)c1cn[nH]c1

bond     length (Å)
N1-C2    1.347
C2=O3    1.217
C2-C4    1.524
C4=N5    1.282
N5-C6    1.381
C6:N7    1.378
N7:N8    1.295
N8:S9    1.648
S9:N10   1.615
C4-C11   1.449
C11:C12  1.417
C12:N13  1.321
N13:N14  1.352
N14:C15  1.342
N10:C6   1.319
C15:C11  1.385

angle      value (degrees)
N1-C2-O3   124.3
N1-C2-C4   115.9
O3-C2-C4   119.8
C2-C4-N5   125.5
C2-C4-C11  115.5
N5-C4-C11  118.9
C4-N5-C6   123.6
N5-C6-N7   120.5
N5-C6-N10  122.2
N7-C6-N10  116.9
C6-N7-N8   111.3
N7-N8-S9   109.0
N8-S9-N10  97.1
S9-N10-C6  105.8

O/N=C/c1ncnc(/N=C(\Cl)c2nnsn2)n1

bond      length (Å)
O1-N2     1.384
N2=C3     1.277
C3-C4     1.468
C4:N5     1.337
N5:C6     1.331
C6:N7     1.329
N7:C8     1.333
C8-N9     1.397
N9=C10    1.256
C10-Cl11  1.735
C10-C12   1.477
C12:N13   1.372
N13:N14   1.288
N14:S15   1.664
S15:N16   1.611
C8:N17    1.324
N17:C4    1.335
N16:C12   1.317

angle        value (degrees)
O1-N2-C3     110.3
N2-C3-C4     119.9
C3-C4-N5     115.1
C3-C4-N17    119.5
N5-C4-N17    125.4
C4-N5-C6     114.3
N5-C6-N7     126.2
C6-N7-C8     113.3
N7-C8-N9     116.2
N7-C8-N17    127.0
N9-C8-N17    116.7
C8-N9-C10    121.0
N9-C10-Cl11  124.3
N9-C10-C12   120.7

O/N=C\c1ncnc(/N=C(\Cl)c2nnsn2)n1

bond      length (Å)
O1-N2     1.356
N2=C3     1.291
C3-C4     1.461
C4:N5     1.342
N5:C6     1.332
C6:N7     1.325
N7:C8     1.336
C8-N9     1.393
N9=C10    1.256
C10-Cl11  1.733
C10-C12   1.477
C12:N13   1.372
N13:N14   1.288
N14:S15   1.664
S15:N16   1.611
C8:N17    1.325
N17:C4    1.338
N16:C12   1.317

angle        value (degrees)
O1-N2-C3     119.0
N2-C3-C4     128.8
C3-C4-N5     119.4
C3-C4-N17    116.2
N5-C4-N17    124.4
C4-N5-C6     115.1
N5-C6-N7     125.8
C6-N7-C8     113.6
N7-C8-N9     116.4
N7-C8-N17    126.8
N9-C8-N17    116.7
C8-N9-C10    121.3
N9-C10-Cl11  124.2
N9-C10-C12   120.7

O=C(CC1CCC1)c1ncns1

bond     length (Å)
O1=C2    1.213
C2-C3    1.503
C3-C4    1.509
C4-C5    1.545
C5-C6    1.545
C6-C7    1.545
C2-C8    1.491
C8:N9    1.312
N9:C10   1.361
C10:N11  1.316
N11:S12  1.642
C7-C4    1.545
S12:C8   1.709

angle      value (degrees)
O1-C2-C3   124.2
O1-C2-C8   118.7
C3-C2-C8   117.0
C2-C3-C4   112.9
C3-C4-C5   118.0
C3-C4-C7   118.9
C5-C4-C7   88.2
C4-C5-C6   88.2
C5-C6-C7   88.2
C6-C7-C4   88.2
C2-C8-N9   125.4
C2-C8-S12  122.3
N9-C8-S12  112.3
C8-N9-C10  107.9

CN(C)c1cnc(CO)cn1

bond     length (Å)
C1-N2    1.452
N2-C3    1.447
N2-C4    1.371
C4:C5    1.411
C5:N6    1.326
N6:C7    1.334
C7-C8    1.509
C8-O9    1.405
C7:C10   1.388
C10:N11  1.330
N11:C4   1.339

angle       value (degrees)
C1-N2-C3    116.7
C1-N2-C4    118.0
C3-N2-C4    118.4
N2-C4-C5    122.2
N2-C4-N11   117.7
C5-C4-N11   120.0
C4-C5-N6    121.6
C5-N6-C7    118.2
N6-C7-C8    116.8
N6-C7-C10   119.9
C8-C7-C10   123.2
C7-C8-O9    111.7
C7-C10-N11  123.0
C10-N11-C4  117.2